**Conformers, computed (isolated molecules, atoms numbered as in the SMILES, hydrogens last, machine-learned potential, ±0.004 eV)**

**C=C(/C=C\CF)CCO**

| conformer | shape | energy above the lowest (eV) |
| --- | --- | --- |
| 1 | C1-C2-C3-C4 43°; C3-C4-C5-F6 -93°; C1-C2-C7-C8 97°; C2-C7-C8-O9 -63°; C7-C8-O9-H20 50° | 0.000 |
| 2 | C1-C2-C3-C4 -54°; C3-C4-C5-F6 -135°; C1-C2-C7-C8 117°; C2-C7-C8-O9 -61°; C7-C8-O9-H20 175° | 0.010 |
| 3 | C1-C2-C3-C4 -44°; C3-C4-C5-F6 94°; C1-C2-C7-C8 112°; C2-C7-C8-O9 178°; C7-C8-O9-H20 179° | 0.043 |
| 4 | C1-C2-C3-C4 -39°; C3-C4-C5-F6 -143°; C1-C2-C7-C8 -80°; C2-C7-C8-O9 -58°; C7-C8-O9-H20 72° | 0.054 |
| 5 | C1-C2-C3-C4 -171°; C3-C4-C5-F6 -168°; C1-C2-C7-C8 -102°; C2-C7-C8-O9 -169°; C7-C8-O9-H20 -176° | 0.066 |

**C=C(/C=C\CF)CN**

| conformer | shape | energy above the lowest (eV) |
| --- | --- | --- |
| 1 | C1-C2-C3-C4 -44°; C3-C4-C5-F6 -138°; C1-C2-C7-N8 118°; C2-C7-N8-H17 -56° | 0.000 |
| 2 | C1-C2-C3-C4 44°; C3-C4-C5-F6 140°; C1-C2-C7-N8 1°; C2-C7-N8-H17 56° | 0.006 |
| 3 | C1-C2-C3-C4 -40°; C3-C4-C5-F6 -142°; C1-C2-C7-N8 -115°; C2-C7-N8-H17 -172° | 0.009 |
| 4 | C1-C2-C3-C4 -45°; C3-C4-C5-F6 94°; C1-C2-C7-N8 115°; C2-C7-N8-H17 -55° | 0.018 |
| 5 | C1-C2-C3-C4 178°; C3-C4-C5-F6 -153°; C1-C2-C7-N8 118°; C2-C7-N8-H17 -179° | 0.031 |

**C=C(/C=C/CF)CO**

| conformer | shape | energy above the lowest (eV) |
| --- | --- | --- |
| 1 | C1-C2-C3-C4 179°; C3-C4-C5-F6 1°; C1-C2-C7-O8 -118°; C2-C7-O8-H17 53° | 0.000 |
| 2 | C1-C2-C3-C4 -177°; C3-C4-C5-F6 122°; C1-C2-C7-O8 -4°; C2-C7-O8-H17 -67° | 0.015 |
| 3 | C1-C2-C3-C4 179°; C3-C4-C5-F6 -121°; C1-C2-C7-O8 -116°; C2-C7-O8-H17 180° | 0.066 |
| 4 | C1-C2-C3-C4 -34°; C3-C4-C5-F6 -121°; C1-C2-C7-O8 -118°; C2-C7-O8-H17 60° | 0.105 |
| 5 | C1-C2-C3-C4 -39°; C3-C4-C5-F6 -1°; C1-C2-C7-O8 -6°; C2-C7-O8-H17 -61° | 0.113 |

**C=C(/C=C\CF)CO**

| conformer | shape | energy above the lowest (eV) |
| --- | --- | --- |
| 1 | C1-C2-C3-C4 -43°; C3-C4-C5-F6 -141°; C1-C2-C7-O8 -7°; C2-C7-O8-H17 -63° | 0.000 |
| 2 | C1-C2-C3-C4 179°; C3-C4-C5-F6 -153°; C1-C2-C7-O8 121°; C2-C7-O8-H17 -57° | 0.006 |
| 3 | C1-C2-C3-C4 -43°; C3-C4-C5-F6 -138°; C1-C2-C7-O8 -116°; C2-C7-O8-H17 63° | 0.006 |
| 4 | C1-C2-C3-C4 -42°; C3-C4-C5-F6 -142°; C1-C2-C7-O8 2°; C2-C7-O8-H17 69° | 0.010 |
| 5 | C1-C2-C3-C4 -42°; C3-C4-C5-F6 -141°; C1-C2-C7-O8 -122°; C2-C7-O8-H17 -167° | 0.048 |

**C=C(/C=C\CF)c1ccc(C)cc1**

| conformer | shape | energy above the lowest (eV) |
| --- | --- | --- |
| 1 | C1-C2-C3-C4 -45°; C3-C4-C5-F6 -139°; C1-C2-C7-C8 -32° | 0.000 |
| 2 | C1-C2-C3-C4 46°; C3-C4-C5-F6 -96°; C1-C2-C7-C8 -149° | 0.012 |
| 3 | C1-C2-C3-C4 -47°; C3-C4-C5-F6 96°; C1-C2-C7-C8 149° | 0.014 |
| 4 | C1-C2-C3-C4 156°; C3-C4-C5-F6 -147°; C1-C2-C7-C8 129° | 0.019 |

**C=C(/C=C\CF)c1ccc(N)cc1**

| conformer | shape | energy above the lowest (eV) |
| --- | --- | --- |
| 1 | C1-C2-C3-C4 -46°; C3-C4-C5-F6 -138°; C1-C2-C7-C8 -31°; C9-C10-N11-H22 158° | 0.000 |
| 2 | C1-C2-C3-C4 47°; C3-C4-C5-F6 -97°; C1-C2-C7-C8 -151°; C9-C10-N11-H22 26° | 0.016 |
| 3 | C1-C2-C3-C4 -155°; C3-C4-C5-F6 146°; C1-C2-C7-C8 -131°; C9-C10-N11-H22 156° | 0.025 |
| 4 | C1-C2-C3-C4 152°; C3-C4-C5-F6 120°; C1-C2-C7-C8 135°; C9-C10-N11-H22 28° | 0.043 |
| 5 | C1-C2-C3-C4 -43°; C3-C4-C5-F6 -138°; C1-C2-C7-C8 -94°; C9-C10-N11-H22 27° | 0.143 |